Computed positions (Å), relaxed positions (Å), forces (eV/Å, ±0.009) and work on the way back, half of force times distance (eV), distorted molecules. Atoms in the order of the SMILES, hydrogens last

CC(=O)O[C@@H](Br)CCCO

Positions:
C1 -3.002 -0.902 0.328
C2 -1.692 -0.359 0.766
O3 -1.409 0.731 1.151
O4 -0.771 -1.232 0.289
C5 0.593 -1.079 0.705
Br6 1.219 -2.711 1.566
C7 1.430 -0.710 -0.527
C8 1.070 0.576 -1.168
C9 1.551 1.812 -0.514
O10 1.226 1.955 0.791
H11 -3.269 -1.719 0.991
H12 -3.821 -0.092 0.488
H13 -3.146 -1.237 -0.669
H14 0.623 -0.223 1.408
H15 2.424 -0.708 -0.189
H16 1.345 -1.608 -1.203
H17 -0.115 0.659 -1.359
H18 1.489 0.552 -2.251
H19 1.257 2.721 -1.028
H20 2.674 1.794 -0.584
H21 0.307 1.815 0.922

Relaxed positions:
C1 -3.052 -0.878 0.355
C2 -1.679 -0.381 0.678
O3 -1.422 0.685 1.181
O4 -0.751 -1.292 0.320
C5 0.598 -1.041 0.698
Br6 1.234 -2.666 1.560
C7 1.436 -0.732 -0.522
C8 1.032 0.573 -1.210
C9 1.565 1.825 -0.529
O10 1.213 1.932 0.837
H11 -3.267 -1.748 0.973
H12 -3.776 -0.095 0.549
H13 -3.096 -1.194 -0.684
H14 0.641 -0.270 1.453
H15 2.479 -0.683 -0.208
H16 1.337 -1.573 -1.210
H17 -0.055 0.631 -1.297
H18 1.419 0.561 -2.230
H19 1.234 2.706 -1.087
H20 2.655 1.813 -0.550
H21 0.258 1.829 0.921

Forces:
C1 -3.177 2.026 2.214
C2 0.587 -0.699 -3.042
O3 -0.216 0.836 1.265
O4 0.940 -0.993 0.861
C5 -0.507 1.756 -0.320
Br6 -0.234 0.422 -0.221
C7 -1.081 -2.614 0.273
C8 -2.869 0.144 -3.594
C9 2.278 0.772 -1.352
O10 0.822 0.074 2.350
H11 -0.019 -0.202 0.017
H12 1.456 -1.279 -0.128
H13 0.807 -0.243 -0.889
H14 0.184 -0.972 0.002
H15 1.565 0.163 0.360
H16 0.011 1.058 0.295
H17 2.418 -0.335 0.535
H18 -0.604 0.164 1.695
H19 -0.205 -0.021 -0.727
H20 -0.819 0.081 0.270
H21 -1.337 -0.140 0.135

Work:
C1 0.134
C2 0.145
O3 0.001
O4 0.053
C5 0.033
Br6 0.008
C7 0.026
C8 0.130
C9 0.031
O10 0.048
H11 0.003
H12 0.031
H13 0.022
H14 0.025
H15 0.042
H16 0.017
H17 0.094
H18 0.040
H19 0.024
H20 0.013
H21 0.032

Sum of the work: 0.950 eV. Energy above the relaxed shape: 0.972 eV

C[C@@H](CCO)C(=O)OO

Positions:
C1 1.265 1.755 0.032
C2 0.213 0.604 -0.108
C3 0.831 -0.675 -0.675
C4 -0.098 -1.715 -1.019
O5 -0.933 -1.292 -2.037
C6 -0.537 0.470 1.097
O7 -0.133 -0.206 2.084
O8 -1.621 1.108 0.979
O9 -2.349 0.964 2.337
H10 0.803 2.646 0.359
H11 1.837 1.937 -0.894
H12 2.026 1.328 0.827
H13 -0.437 0.985 -0.955
H14 1.484 -0.453 -1.602
H15 1.597 -1.077 0.174
H16 -0.800 -1.949 -0.081
H17 0.375 -2.667 -1.180
H18 -1.658 -1.930 -2.168
H19 -1.690 0.293 2.839

Relaxed positions:
C1 1.294 1.700 0.044
C2 0.231 0.625 -0.188
C3 0.860 -0.690 -0.634
C4 -0.159 -1.755 -0.977
O5 -0.933 -1.270 -2.069
C6 -0.518 0.423 1.100
O7 -0.160 -0.232 2.051
O8 -1.675 1.108 1.104
O9 -2.343 0.963 2.372
H10 0.844 2.645 0.342
H11 1.853 1.863 -0.876
H12 1.990 1.385 0.820
H13 -0.480 0.965 -0.940
H14 1.471 -0.494 -1.517
H15 1.516 -1.062 0.154
H16 -0.797 -1.962 -0.113
H17 0.354 -2.680 -1.248
H18 -1.634 -1.895 -2.250
H19 -1.713 0.364 2.825

Forces:
C1 2.009 -2.864 1.313
C2 1.492 1.741 -4.961
C3 4.454 0.838 1.744
C4 -3.271 -2.136 3.071
O5 -1.005 -0.113 -1.490
C6 3.111 -3.452 2.660
O7 -1.486 1.723 -1.751
O8 -3.418 0.722 2.861
O9 1.409 -1.031 0.018
H10 -0.330 0.940 0.486
H11 -0.514 -0.243 0.335
H12 -1.267 1.319 -1.358
H13 0.112 -0.470 1.134
H14 -0.999 0.022 1.464
H15 -1.703 0.707 -1.998
H16 1.436 0.473 -1.397
H17 0.455 -0.354 -0.592
H18 0.697 0.516 0.160
H19 -1.183 1.662 -1.698

Work:
C1 0.116
C2 0.230
C3 0.094
C4 0.207
O5 0.023
C6 0.115
O7 0.027
O8 0.271
O9 0.005
H10 -0.011
H11 0.008
H12 0.065
H13 0.011
H14 0.068
H15 0.094
H16 0.021
H17 0.018
H18 0.011
H19 0.084

Sum of the work: 1.456 eV. Energy above the relaxed shape: 1.517 eV

CC(=O)O/C=C/OCC1CC1

Positions:
C1 -4.516 -1.792 0.510
C2 -3.379 -0.755 0.311
O3 -3.483 0.440 0.242
O4 -2.208 -1.501 0.451
C5 -1.051 -0.724 0.346
C6 0.019 -1.435 0.238
O7 1.307 -0.843 0.335
C8 1.405 0.636 0.164
C9 2.764 1.099 0.230
C10 3.116 2.297 -0.563
C11 3.501 0.868 -1.058
H12 -4.456 -2.213 1.391
H13 -5.407 -1.285 0.438
H14 -4.563 -2.463 -0.323
H15 -1.259 0.353 0.222
H16 0.089 -2.420 0.486
H17 0.781 0.957 1.023
H18 0.802 0.834 -0.676
H19 3.260 0.853 1.071
H20 2.293 2.784 -0.999
H21 3.787 2.977 -0.132
H22 4.654 0.670 -1.069
H23 2.940 0.634 -1.964

Relaxed positions:
C1 -4.581 -1.768 0.444
C2 -3.434 -0.813 0.324
O3 -3.519 0.379 0.198
O4 -2.259 -1.482 0.380
C5 -1.103 -0.715 0.293
C6 0.058 -1.370 0.356
O7 1.293 -0.826 0.295
C8 1.332 0.593 0.184
C9 2.757 1.029 0.155
C10 3.089 2.300 -0.573
C11 3.503 0.973 -1.145
H12 -4.508 -2.311 1.384
H13 -5.513 -1.218 0.399
H14 -4.535 -2.498 -0.362
H15 -1.252 0.343 0.184
H16 0.087 -2.443 0.466
H17 0.797 1.030 1.033
H18 0.822 0.899 -0.736
H19 3.321 0.817 1.052
H20 2.280 2.825 -1.059
H21 3.853 2.936 -0.154
H22 4.549 0.711 -1.115
H23 2.963 0.607 -2.006

Forces:
C1 1.297 2.989 -4.690
C2 -0.606 -2.088 1.432
O3 0.493 -0.687 -0.382
O4 -1.062 1.853 -0.525
C5 -3.078 1.229 -0.636
C6 4.695 3.373 1.000
O7 -0.080 -0.273 -1.007
C8 -3.284 -2.484 2.813
C9 -0.476 -0.603 -3.186
C10 0.018 -1.254 0.163
C11 2.450 1.842 -0.458
H12 0.647 -2.429 4.267
H13 -2.099 1.416 0.089
H14 0.517 -0.757 -0.179
H15 0.524 -0.859 0.219
H16 -0.024 -2.652 0.063
H17 0.447 0.529 -0.202
H18 -0.058 0.770 -1.539
H19 1.584 -0.473 2.712
H20 -0.808 0.388 -0.816
H21 1.159 0.474 0.303
H22 -2.538 0.170 0.081
H23 0.284 -0.474 0.479

Work:
C1 0.148
C2 0.087
O3 0.020
O4 0.063
C5 0.102
C6 0.260
O7 0.018
C8 0.201
C9 0.142
C10 -0.003
C11 0.119
H12 0.087
H13 0.157
H14 0.024
H15 0.002
H16 0.030
H17 0.022
H18 0.071
H19 0.031
H20 0.038
H21 0.025
H22 0.135
H23 0.000

Sum of the work: 1.781 eV. Energy above the relaxed shape: 1.800 eV

C=CO[C@@H](C#CC)/C=C/O

Positions:
C1 2.426 1.559 -0.450
C2 1.716 1.868 0.646
O3 0.442 1.506 0.922
C4 -0.288 0.878 -0.074
C5 0.150 -0.538 -0.259
C6 0.493 -1.666 -0.307
C7 0.937 -3.089 -0.458
C8 -1.758 1.015 0.265
C9 -2.612 0.014 0.444
O10 -3.877 0.087 0.754
H11 2.088 0.906 -1.262
H12 3.448 1.912 -0.529
H13 2.156 2.439 1.424
H14 -0.104 1.343 -1.090
H15 1.247 -3.443 0.517
H16 0.157 -3.727 -0.840
H17 1.780 -3.112 -1.151
H18 -2.097 2.032 0.319
H19 -2.232 -1.028 0.388
H20 -4.137 1.029 0.834

Relaxed positions:
C1 2.439 1.547 -0.459
C2 1.730 1.856 0.628
O3 0.441 1.539 0.911
C4 -0.293 0.857 -0.114
C5 0.132 -0.540 -0.240
C6 0.494 -1.686 -0.341
C7 0.943 -3.069 -0.459
C8 -1.741 1.017 0.228
C9 -2.568 -0.002 0.447
O10 -3.885 0.097 0.760
H11 2.064 0.942 -1.267
H12 3.454 1.904 -0.518
H13 2.151 2.433 1.439
H14 -0.086 1.372 -1.058
H15 1.253 -3.453 0.511
H16 0.144 -3.703 -0.837
H17 1.788 -3.144 -1.141
H18 -2.090 2.040 0.302
H19 -2.247 -1.031 0.386
H20 -4.123 1.027 0.824

Forces:
C1 -0.034 -0.288 -0.209
C2 0.275 -0.696 -1.275
O3 0.338 0.842 0.832
C4 -0.596 -1.273 -1.946
C5 -1.162 3.076 0.628
C6 0.902 -3.758 -0.568
C7 0.177 1.514 0.178
C8 0.583 0.128 -0.279
C9 2.853 -1.448 -0.301
O10 -2.380 1.128 0.477
H11 -0.025 0.386 0.482
H12 -0.184 0.061 0.135
H13 0.062 0.402 0.638
H14 -0.101 0.068 1.092
H15 0.135 -0.231 0.040
H16 -0.350 -0.083 -0.098
H17 -0.044 -0.139 0.155
H18 -0.144 0.429 0.091
H19 -0.469 0.768 -0.009
H20 0.165 -0.886 -0.062

Work:
C1 0.002
C2 0.018
O3 0.009
C4 0.054
C5 0.013
C6 0.048
C7 0.016
C8 0.010
C9 0.074
O10 0.017
H11 0.006
H12 0.000
H13 0.003
H14 0.018
H15 0.001
H16 0.001
H17 0.003
H18 0.000
H19 0.002
H20 0.002

Sum of the work: 0.298 eV. Energy above the relaxed shape: 0.293 eV

CC(C)(C)CC(=O)/C=C/[SiH3]

Positions:
C1 -0.238 2.163 -1.125
C2 0.594 1.123 -1.209
C3 0.412 0.251 -2.423
C4 1.999 1.693 -1.412
C5 0.650 0.395 -0.089
C6 -0.557 -0.593 0.277
O7 -1.644 -0.567 -0.413
C8 -0.567 -1.393 1.719
C9 -1.601 -1.811 1.989
Si10 -1.530 -2.840 3.486
H11 -0.136 3.074 -0.355
H12 -0.266 2.927 -2.019
H13 -1.311 1.936 -1.264
H14 1.231 -0.542 -2.557
H15 0.705 0.905 -3.460
H16 -0.528 -0.113 -2.587
H17 2.771 1.010 -1.539
H18 1.982 2.412 -2.302
H19 2.108 2.465 -0.765
H20 1.417 -0.233 -0.091
H21 0.778 0.939 1.045
H22 0.260 -1.300 2.198
H23 -2.388 -1.950 1.382
H24 -1.937 -4.239 3.283
H25 -2.791 -2.496 4.338
H26 -0.226 -2.789 4.201

Relaxed positions:
C1 -0.375 2.246 -1.262
C2 0.701 1.161 -1.301
C3 0.523 0.286 -2.540
C4 2.073 1.829 -1.362
C5 0.662 0.313 -0.028
C6 -0.597 -0.463 0.284
O7 -1.590 -0.464 -0.413
C8 -0.546 -1.261 1.552
C9 -1.591 -1.993 1.959
Si10 -1.584 -2.995 3.522
H11 -0.248 2.883 -0.384
H12 -0.294 2.880 -2.146
H13 -1.372 1.813 -1.237
H14 1.291 -0.489 -2.579
H15 0.618 0.893 -3.441
H16 -0.453 -0.194 -2.549
H17 2.872 1.086 -1.397
H18 2.153 2.452 -2.254
H19 2.240 2.467 -0.491
H20 1.481 -0.416 -0.042
H21 0.860 0.944 0.847
H22 0.374 -1.218 2.126
H23 -2.464 -1.968 1.312
H24 -1.815 -4.420 3.217
H25 -2.652 -2.535 4.429
H26 -0.271 -2.836 4.178

Forces:
C1 -7.242 10.349 -1.525
C2 5.540 -0.552 -5.831
C3 3.865 1.308 -4.107
C4 -1.557 1.879 -3.230
C5 -3.691 -3.551 10.179
C6 -3.208 1.511 -1.556
O7 4.205 -0.545 2.638
C8 10.173 8.490 -11.009
C9 -11.868 -7.835 6.999
Si10 -2.393 -0.582 2.133
H11 0.069 -2.753 -0.651
H12 0.910 -1.607 0.681
H13 0.266 -0.335 1.097
H14 -1.362 0.759 0.798
H15 -1.067 -1.336 2.796
H16 -2.326 -1.188 -0.163
H17 1.382 -1.131 0.212
H18 -0.090 -1.548 0.266
H19 1.188 1.592 3.136
H20 3.655 -2.786 0.118
H21 -0.287 -0.763 -3.142
H22 5.146 0.282 3.241
H23 -2.712 0.280 -2.273
H24 0.442 -0.257 -0.451
H25 1.224 0.116 -0.171
H26 -0.263 0.204 -0.186

Work:
C1 1.030
C2 0.554
C3 0.478
C4 -0.011
C5 0.434
C6 0.157
O7 0.085
C8 1.586
C9 0.549
Si10 0.148
H11 0.268
H12 -0.018
H13 0.027
H14 -0.030
H15 0.081
H16 -0.042
H17 0.042
H18 -0.032
H19 0.510
H20 0.375
H21 0.297
H22 0.188
H23 0.180
H24 0.065
H25 0.075
H26 0.003

Sum of the work: 7.001 eV. Energy above the relaxed shape: 6.876 eV